Bond dissociation enthalpies (calculated, gas phase, 298.15 K, ±2 kJ/mol)

CC(=O)NC1CCC(NC(C)=O)C1:

| bond | radicals formed | bond dissociation enthalpy (kJ/mol) |
| --- | --- | --- |
| N-H | CC(=O)[N]C1CCC(NC(C)=O)C1 + [H] | 455 |
| C-H | [CH2]C(=O)NC1CCC(NC(C)=O)C1 + [H] | 429 |
| C-H | CC(=O)NC1[CH]CC(NC(C)=O)C1 + [H] | 417 |
| C-H | CC(=O)NC1[CH]C(NC(C)=O)CC1 + [H] | 410 |
| C-N | C[C]=O + CC(=O)NC1CCC([NH])C1 | 410 |
| C-N | CC([NH])=O + CC(=O)NC1C[CH]CC1 | 406 |
| C-H | CC(=O)N[C]1CCC(NC(C)=O)C1 + [H] | 397 |
| C-C | [CH3] + CC(=O)NC1CCC(N[C]=O)C1 | 375 |

CC(=O)OC1CCC(C(C)=O)C1:

| bond | radicals formed | bond dissociation enthalpy (kJ/mol) |
| --- | --- | --- |
| C-O | C[C]=O + CC(=O)C1CCC([O])C1 | 420 |
| C-H | [CH2]C(=O)OC1CCC(C(C)=O)C1 + [H] | 414 |
| C-H | CC(=O)O[C]1CCC(C(C)=O)C1 + [H] | 414 |
| C-H | CC(=O)OC1[CH]C(C(C)=O)CC1 + [H] | 412 |
| C-H | CC(=O)OC1[CH]CC(C(C)=O)C1 + [H] | 411 |
| C-H | CC(=O)OC1C[CH]C(C(C)=O)C1 + [H] | 409 |
| C-H | [CH2]C(=O)C1CCC(OC(C)=O)C1 + [H] | 403 |
| C-C | [CH3] + CC(=O)C1CCC(O[C]=O)C1 | 393 |
| C-O | CC([O])=O + CC(=O)C1C[CH]CC1 | 374 |
| C-H | CC(=O)OC1CC[C](C(C)=O)C1 + [H] | 368 |
| C-C | CC(=O)OC1CCC([C]=O)C1 + [CH3] | 354 |
| C-C | CC(=O)OC1C[CH]CC1 + C[C]=O | 341 |